Isomers, computed (gas phase, 298.15 K):

C10H11NO4 (±0.011 eV)

isomer: enthalpy above the lowest of these (eV)
CC(=O)OC/C(=N/O)Oc1ccccc1: 0.011
CC(=O)OC/C(=N\O)Oc1ccccc1: 0.000

C7H13ClN2O (±0.009 eV)

CC(=O)N/C=C/N(C)CCCl: 0.132
CC(=O)N/C=C\N(C)CCCl: 0.000

C7H14N2S (±0.02 eV)

C1C[C@H]2CNCS[C@@H]2CN1: 0.433
C1NC[C@H]2CCS[C@H]2CN1: 0.531
C1NC[C@H]2CCSC[C@@H]2N1: 0.222
C1C[C@H]2SCNC[C@@H]2CN1: 0.323
C1CN[C@H]2CNCS[C@@H]2C1: 0.371
SN1CCN(C2CC2)CC1: 1.858
C1C[C@H]2CSCN[C@@H]2CN1: 0.274
C=C[C@H](S)N/C=C\N(C)C: 2.002
C1CS[C@H]2NCC[C@H]2CN1: 0.704
C=CNC(=S)NC(C)(C)C: 0.315
C=CCNC(=S)NC(C)C: 0.421
N[C@H]1C[C@@H]2CCS[C@@H]2CN1: 0.000

C15H27N2OP (±0.013 eV)

CCO[C@H](C)[P@](C)[C@H]1Cc2c[nH]cc2CC[C@@H]1NC: 0.092
CCO[C@H](C)[P@](C)[C@H]1Cc2c[nH]cc2CC[C@H]1NC: 0.000
CCO[C@H](C)[P@@](C)[C@H]1Cc2c[nH]cc2CC[C@H]1NC: 0.021
CCO[C@H](C)[P@](C)[C@@H]1Cc2c[nH]cc2CC[C@H]1NC: 0.088